Geometry (computed, gas phase, Å, at the energy minimum):

35
C15H20
H 2.974 0.060 1.681
H 2.503 -1.973 -0.545
H -1.753 -2.459 -0.787
C 2.773 -0.953 1.324
C -3.408 -1.187 -1.250
H 3.466 -0.511 -0.678
C 0.414 2.241 -0.848
C 1.330 -0.169 -0.621
C 2.587 -0.941 -0.193
C -1.250 -0.414 -0.412
C -0.881 2.093 -0.051
H 0.759 3.274 -0.756
H -3.380 2.171 -0.926
H 3.650 -1.549 1.581
H 2.462 1.613 -0.865
C 0.266 -0.779 1.602
C 1.539 -1.505 2.031
H 1.689 1.510 0.696
H -1.488 2.990 -0.183
H -0.637 2.043 1.014
H 0.286 0.254 1.957
H -4.874 0.340 -1.627
C -1.723 0.909 -0.450
C -3.025 1.149 -0.894
C 1.531 1.325 -0.370
H 1.197 -0.304 -1.700
H 0.210 2.070 -1.908
H 1.433 -2.566 1.783
H -0.608 -1.250 2.056
H 1.664 -1.445 3.113
H 0.201 -1.887 -0.186
C -2.113 -1.437 -0.817
C 0.122 -0.825 0.075
C -3.870 0.120 -1.290
H -4.045 -2.006 -1.555
SMILES: c1ccc2c(c1)CCC[C@H]1CCCC[C@@H]21